Conformers, computed (isolated molecules, atoms numbered as in the SMILES, hydrogens last, ±0.1 kcal/mol):

Cc1ccc(CC[C@@H](Cl)C#N)cc1

| conformer | shape | ΔE (kcal/mol) |
| --- | --- | --- |
| 1 | C4-C5-C6-C7 106°; C5-C6-C7-C8 -57°; C6-C7-C8-Cl9 179° | 0.00 |
| 2 | C4-C5-C6-C7 73°; C5-C6-C7-C8 57°; C6-C7-C8-Cl9 64° | 0.10 |
| 3 | C4-C5-C6-C7 72°; C5-C6-C7-C8 57°; C6-C7-C8-Cl9 64° | 0.12 |
| 4 | C4-C5-C6-C7 91°; C5-C6-C7-C8 -177°; C6-C7-C8-Cl9 -64° | 1.25 |
| 5 | C4-C5-C6-C7 85°; C5-C6-C7-C8 177°; C6-C7-C8-Cl9 64° | 1.60 |

Cc1ccc(CC[C@@H](Cl)c2ccccc2)cc1

| conformer | shape | ΔE (kcal/mol) |
| --- | --- | --- |
| 1 | C4-C5-C6-C7 -103°; C5-C6-C7-C8 58°; C6-C7-C8-Cl9 63°; C7-C8-C10-C11 112° | 0.00 |
| 2 | C4-C5-C6-C7 -65°; C5-C6-C7-C8 -60°; C6-C7-C8-Cl9 177°; C7-C8-C10-C11 -55° | 0.02 |
| 3 | C4-C5-C6-C7 115°; C5-C6-C7-C8 -59°; C6-C7-C8-Cl9 178°; C7-C8-C10-C11 123° | 0.02 |
| 4 | C4-C5-C6-C7 -95°; C5-C6-C7-C8 -180°; C6-C7-C8-Cl9 175°; C7-C8-C10-C11 -62° | 1.03 |
| 5 | C4-C5-C6-C7 90°; C5-C6-C7-C8 -179°; C6-C7-C8-Cl9 64°; C7-C8-C10-C11 117° | 1.25 |

Cc1ccc(CC[C@@H](O)Cl)cc1

| conformer | shape | ΔE (kcal/mol) |
| --- | --- | --- |
| 1 | C4-C5-C6-C7 105°; C5-C6-C7-C8 -59°; C6-C7-C8-O9 177°; C7-C8-O9-H23 -177° | 0.00 |
| 2 | C4-C5-C6-C7 72°; C5-C6-C7-C8 60°; C6-C7-C8-O9 -70°; C7-C8-O9-H23 50° | 0.03 |
| 3 | C4-C5-C6-C7 90°; C5-C6-C7-C8 180°; C6-C7-C8-O9 -56°; C7-C8-O9-H23 -177° | 0.98 |
| 4 | C4-C5-C6-C7 -82°; C5-C6-C7-C8 178°; C6-C7-C8-O9 63°; C7-C8-O9-H23 -178° | 1.03 |
| 5 | C4-C5-C6-C7 92°; C5-C6-C7-C8 -179°; C6-C7-C8-O9 175°; C7-C8-O9-H23 180° | 1.05 |

Cl[C@@H](Br)CCC1CCC1

| conformer | shape | ΔE (kcal/mol) |
| --- | --- | --- |
| 1 | Cl1-C2-C4-C5 64°; C2-C4-C5-C6 178°; C4-C5-C6-C7 172° | 0.00 |
| 2 | Cl1-C2-C4-C5 60°; C2-C4-C5-C6 58°; C4-C5-C6-C7 60° | 0.05 |
| 3 | Cl1-C2-C4-C5 174°; C2-C4-C5-C6 -64°; C4-C5-C6-C7 78° | 0.26 |
| 4 | Cl1-C2-C4-C5 172°; C2-C4-C5-C6 -177°; C4-C5-C6-C7 172° | 0.90 |
| 5 | Cl1-C2-C4-C5 61°; C2-C4-C5-C6 61°; C4-C5-C6-C7 70° | 1.04 |

Cl[C@@H](Br)CCc1cccs1

| conformer | shape | ΔE (kcal/mol) |
| --- | --- | --- |
| 1 | Cl1-C2-C4-C5 174°; C2-C4-C5-C6 -57°; C4-C5-C6-C7 105° | 0.00 |
| 2 | Cl1-C2-C4-C5 -61°; C2-C4-C5-C6 180°; C4-C5-C6-C7 -106° | 1.39 |
| 3 | Cl1-C2-C4-C5 172°; C2-C4-C5-C6 -178°; C4-C5-C6-C7 89° | 1.72 |
| 4 | Cl1-C2-C4-C5 -74°; C2-C4-C5-C6 63°; C4-C5-C6-C7 -110° | 2.98 |
| 5 | Cl1-C2-C4-C5 -48°; C2-C4-C5-C6 -64°; C4-C5-C6-C7 107° | 3.03 |

Cl[C@@H](CCBr)[C@@H]1CO1

| conformer | shape | ΔE (kcal/mol) |
| --- | --- | --- |
| 1 | Cl1-C2-C3-C4 -64°; C2-C3-C4-Br5 -65°; Cl1-C2-C6-C7 147° | 0.00 |
| 2 | Cl1-C2-C3-C4 -65°; C2-C3-C4-Br5 -64°; Cl1-C2-C6-C7 -98° | 0.21 |
| 3 | Cl1-C2-C3-C4 -61°; C2-C3-C4-Br5 -63°; Cl1-C2-C6-C7 15° | 0.27 |
| 4 | Cl1-C2-C3-C4 -69°; C2-C3-C4-Br5 -179°; Cl1-C2-C6-C7 -101° | 0.93 |
| 5 | Cl1-C2-C3-C4 -163°; C2-C3-C4-Br5 66°; Cl1-C2-C6-C7 -75° | 1.31 |